Bonds broken and formed (calculated, gas phase, 298.15 K, bond dissociation enthalpies in kJ/mol, from a machine-learned potential, ±2 kJ/mol)

CC(=O)CC1C=CCC=C1 + ClCl → O=C(CCl)CC1C=CCC=C1 + Cl: ΔH -104.3 kJ/mol
  broken: C-H in CC(=O)CC1C=CCC=C1 403.5, Cl-Cl in ClCl 242.0
  formed: C-Cl in O=C(CCl)CC1C=CCC=C1 318.7, H-Cl in Cl 431.1